## Calculated reaction enthalpies from bond strengths (isolated molecules, 298.15 K, bond dissociation enthalpies in kcal/mol, ±0.5 kcal/mol)

CCCCCC(C)C + ClCl -> CC(C)CCCCCCl + Cl; broken C-H in CCCCCC(C)C 101.4, Cl-Cl in ClCl 57.8; formed C-Cl in CC(C)CCCCCCl 85.1, H-Cl in Cl 103.0; ΔH 159.2 - 188.1 = -28.9 kcal/mol

CC(=O)CNCCO + C -> CC(=O)CN(C)CCO + [H][H]; broken N-H in CC(=O)CNCCO 97.1, C-H in C 104.7; formed N-C in CC(=O)CN(C)CCO 79.1, H-H in [H][H] 104.1; ΔH 201.8 - 183.2 = 18.6 kcal/mol

CN(CS)C(=O)CS + Br -> SCBr + CN(C=O)CS; broken C-C in CN(CS)C(=O)CS 79.6, Br-H in Br 87.2; formed C-Br in SCBr 62.3, C-H in CN(C=O)CS 95.0; ΔH 166.8 - 157.3 = 9.5 kcal/mol

CSC(C)(C)CF + CCl -> CSC(C)(C)C + FCCl; broken C-C in CSC(C)(C)CF 84.9, C-Cl in CCl 83.6; formed C-C in CSC(C)(C)C 82.7, C-Cl in FCCl 84.9; ΔH 168.5 - 167.6 = 0.9 kcal/mol

N#CCC=CC1CC1 + C -> CC(=CCC#N)C1CC1 + [H][H]; broken C-H in N#CCC=CC1CC1 107.3, C-H in C 104.7; formed C-C in CC(=CCC#N)C1CC1 97.2, H-H in [H][H] 104.1; ΔH 212.0 - 201.3 = 10.7 kcal/mol